Computed geometry (gas phase, Å, at the energy minimum)

CN(C)C#Cc1cnnc(C(=O)NC(F)F)c1, C10H10F2N4O

27
C10H10F2N4O
N 0.1072 -2.6923 -1.1564
H -1.6208 5.0642 1.9223
C -0.7222 -0.2685 -0.0956
C -1.1782 4.0708 1.9014
N -2.1426 3.1421 1.3263
N 2.6257 -3.2259 -1.7464
H -4.1041 2.4487 1.4326
H 4.6432 -2.8940 -1.9049
F 4.2213 -4.8082 -1.4840
C 0.9665 -1.7058 -0.9173
C -1.6623 1.9808 0.8836
H -3.3594 2.7473 3.0173
C 3.9059 -3.6577 -2.1262
C -1.2229 0.9382 0.4447
H 1.8241 -3.8321 -1.8532
C -3.4405 3.1055 1.9867
C 2.4054 -1.9766 -1.2526
H -0.2889 4.0919 1.2792
H -3.8582 4.1099 1.9925
O 3.2679 -1.1379 -1.0842
H -0.8980 3.7835 2.9189
C -1.5787 -1.3537 -0.3722
C 0.6182 -0.4697 -0.3886
N -1.1833 -2.5117 -0.8792
F 3.9364 -3.9533 -3.4491
H 1.3766 0.2805 -0.2237
H -2.6382 -1.2759 -0.1718

Rotational constants (GHz): 1.352, 0.148, 0.137

CN(C)/C(=C\c1cccnn1)C[C@H]1NC[C@H]2CCCC[C@H]21, C17H26N4

47
C17H26N4
C 5.3636 -1.1842 0.0851
H 2.4829 1.1507 -0.0844
C -2.5967 1.5117 0.4616
C -3.4986 0.9487 -0.6525
H -4.3533 -0.1453 1.9910
C -1.2460 0.2943 -1.0206
H -4.0091 1.7537 -1.1817
H 2.0832 1.2208 -3.6626
C 1.6248 -1.4549 -0.1690
H -2.5404 -1.3527 3.1850
H -4.2040 2.3062 1.6569
C -3.5890 0.4213 2.5303
C -0.4060 -0.8991 -1.4594
H -0.7921 1.2041 -1.4283
H -3.9993 0.6363 3.5178
N 3.1782 -2.1332 1.4502
N 4.3886 -2.2864 1.9746
C 4.1115 -1.0025 -0.4511
C 1.3111 0.6208 -3.1823
H 3.9497 -0.5152 -1.4001
H -2.6361 2.3334 2.4384
N 1.7718 0.2760 -1.8504
H 0.3781 1.1970 -3.1955
H -0.5341 0.9790 0.9292
C -2.3301 -0.4285 2.6453
C -1.7689 -0.7478 1.2638
C -1.4233 0.5211 0.4868
C 1.0556 -0.7163 -1.1439
H -0.8834 -1.3768 1.3568
H 0.9852 -2.1221 0.3918
H -2.2072 2.4733 0.1152
H -0.5491 -1.0309 -2.5341
N -2.6098 0.2025 -1.5680
C 3.0164 -1.4988 0.2748
C 2.1630 1.4468 -1.0795
H 2.9947 1.9494 -1.5752
H -4.2657 0.2896 -0.2416
H -1.5774 0.1141 3.2258
H 6.2543 -0.8423 -0.4219
C -3.2886 1.7277 1.8034
H 6.3989 -1.9915 1.8085
H -0.7667 -1.8090 -0.9782
H -2.5152 -1.3292 0.7105
H -2.8846 -0.7707 -1.5851
C 5.4498 -1.8274 1.3178
H 1.3398 2.1663 -0.9801
H 1.1735 -0.2803 -3.7751

Rotational constants (GHz): 0.534, 0.174, 0.144

CN(C)/C(=C\c1cccnn1)C[C@H]1NC[C@H]2CCCC[C@@H]21, C17H26N4

47
C17H26N4
H -0.9077 -1.6729 0.3378
H -0.5716 0.1460 3.3593
H -2.7568 1.5214 -3.4991
N 4.7610 -2.5048 2.4334
C -0.8972 0.4369 -0.0818
N 3.5926 -2.1086 1.9296
H -1.2424 0.6950 0.9256
H 0.0599 -1.4737 3.6998
N -0.0045 1.5134 -0.5624
C 1.0633 -0.9242 0.7876
H -1.0034 -1.2155 2.3183
H -4.2531 -0.4414 -2.4658
C 2.0527 0.1099 2.7913
C -2.0974 1.9222 -1.4998
H -3.0967 3.1643 -2.9670
H 0.9255 1.1660 -0.7512
C 5.8639 -2.4114 1.7011
H 4.5982 -1.0745 -1.1143
C -3.4479 0.0375 -0.5340
C -4.4784 0.2482 -1.6466
N 0.9537 -0.4982 2.0797
H -4.8092 2.3588 -1.3975
H -2.4156 2.5393 -0.6501
C -0.2060 -0.9216 -0.0342
H -3.4447 -1.0082 -0.2173
H -5.1800 1.7697 -3.0067
H -0.3581 3.2285 -1.7515
C -4.4678 1.6806 -2.1852
H -1.8302 -0.1422 -1.9157
H 2.1706 -1.2926 -0.9336
H 0.0530 -1.2250 -1.0495
H -5.4779 -0.0042 -1.2897
H -3.7149 0.6399 0.3403
C 4.6777 -1.4843 -0.1168
H 1.6439 0.8924 3.4328
C -0.2033 -0.7746 2.9016
C -0.6173 2.1699 -1.7278
H 6.7939 -1.8536 -0.1664
C 5.8749 -1.9072 0.3991
H -0.3152 1.7227 -2.6841
C 3.5290 -1.5890 0.6914
H 6.7660 -2.7619 2.1824
H 2.6108 -0.6069 3.3951
H 2.7348 0.5645 2.0761
C 2.2311 -1.2232 0.1449
C -3.0742 2.1227 -2.6409
C -2.0849 0.4700 -1.0383

Rotational constants (GHz): 0.817, 0.128, 0.120

CN(C)/C(=C/c1ncsn1)c1cnccc1[Si](C)(C)C, C14H20N4SSi

40
C14H20N4SSi
C -1.5072 1.5706 -2.2923
H -3.1471 2.8621 0.1654
H -1.3984 -1.4597 -1.2238
N 1.8298 1.9650 2.3213
H -1.2616 2.6335 -2.2771
C -2.1103 -0.9242 -0.5977
H -2.4180 1.4477 -2.8819
Si -1.7677 0.9091 -0.5635
H -3.1123 -1.1009 -0.9938
H -1.1907 3.0735 1.3779
H 1.4617 -2.7768 -0.2537
H -2.0602 -1.3464 0.4070
H 1.7710 1.5615 -1.3781
H 0.6864 3.5813 2.8754
H 3.0875 0.5072 -1.9215
H -0.7018 1.0394 -2.7979
C -0.3259 2.4235 1.3724
H -4.1436 1.5181 -0.3747
H 1.3571 -1.2865 -3.4473
C 0.8816 0.5231 0.6348
C 2.0100 0.6962 -1.9875
C 1.1082 -0.6886 -0.1940
N 1.2658 -3.4765 2.2097
C 1.1566 -1.9317 0.3436
S -0.1186 -2.2919 3.9363
C 0.8012 -2.2768 1.7097
H 2.7739 0.2797 1.6124
C 1.8834 0.8930 1.5323
C 0.8377 -3.6098 3.4337
H 1.7599 0.9201 -3.0231
H -3.4002 1.4711 1.2237
H 2.3923 -2.0970 -2.2572
N 1.2372 -0.4598 -1.5555
C -0.2784 1.3051 0.5338
C -3.2447 1.7762 0.1881
C 0.7284 2.7130 2.2297
H 1.0653 -4.4591 4.0591
H 0.6364 -2.3427 -2.2236
C 1.4206 -1.6117 -2.4112
N 0.0348 -1.5302 2.4891

Rotational constants (GHz): 0.377, 0.235, 0.213

CN(C)/C(=C\c1ncsn1)c1cnccc1[Si](C)(C)C, C14H20N4SSi

40
C14H20N4SSi
H -3.6121 -2.5553 0.4076
C -0.0196 -1.5811 -0.9724
H -0.6903 -3.4826 -1.7581
C 1.1425 -0.8061 -0.8408
H 1.9176 2.5172 1.9853
H -2.3038 1.0569 -1.2530
C 0.3610 1.4958 -0.8567
C 2.1856 -0.2936 1.8174
H -0.9931 0.4948 1.5365
Si -1.7053 -1.1379 -0.2206
N 2.5015 -2.4658 -1.9467
H 1.5181 -4.1512 -2.5944
H -0.8965 -1.1749 2.1189
H 1.6572 -0.0589 2.7459
H -2.4599 -0.3766 1.9861
N -0.2441 2.9868 1.0227
H 3.5202 1.9070 1.5131
H 2.4707 2.6879 0.3145
C -2.6941 0.0410 -1.2788
C 1.1231 0.5526 -0.2332
C -1.4809 -0.4797 1.5127
C 2.4867 2.0397 1.1876
H -2.9173 -3.1400 -1.0971
H 3.2512 -0.3749 2.0375
H -2.7128 -0.2886 -2.3188
N -0.5994 3.6749 -1.1651
C 2.3567 -1.2969 -1.3258
H 1.8292 -1.2505 1.4502
C 0.1468 -2.8114 -1.6219
H -3.7262 0.0656 -0.9220
C -2.6704 -2.7388 -0.1132
C -0.1260 2.7542 -0.3343
S -1.2247 4.9022 -0.2720
C -0.8287 4.1399 1.1982
N 1.9620 0.7419 0.8290
C 1.3949 -3.2014 -2.0893
H -1.0467 4.5578 2.1690
H -2.1286 -3.5070 0.4399
H 3.2521 -0.6964 -1.2119
H 0.0030 1.2532 -1.8459

Rotational constants (GHz): 0.437, 0.210, 0.175

CN(C)/C(=C\c1nnon1)n1cncn1, C7H9N7O

24
C7H9N7O
C -0.3723 2.0094 0.9647
H 0.5130 1.8177 1.5613
C 0.3198 -1.1454 -0.8650
N 0.7564 -1.2950 -4.3226
H 2.3273 -1.4890 1.1962
N -0.6064 0.9165 0.0378
C 1.5145 -1.2673 1.8649
H 0.5481 -2.1664 -0.6040
N 0.4725 0.3480 -2.8338
H -0.2144 2.9233 0.3922
C 0.4359 -0.8273 -2.2609
O 0.6706 0.0789 -4.1570
N 1.4622 -1.5064 3.1545
C -1.6135 1.1507 -0.9753
H -1.2233 2.1418 1.6321
N 0.3798 -0.6577 1.4493
H -2.4399 1.6880 -0.5101
N -0.4559 -0.4843 2.5090
N 0.6185 -1.8375 -3.2045
C 0.0215 -0.2714 0.1363
H -1.2268 1.7290 -1.8140
C 0.2382 -1.0111 3.4966
H -0.1480 -1.0409 4.5001
H -1.9778 0.1964 -1.3477

Rotational constants (GHz): 1.308, 0.364, 0.303